**Electron affinities of radicals (calculated, gas phase, 298.15 K, ±0.5 kcal/mol)**

radical,anion,electron affinity (kcal/mol)
S=C([N]C1CC1)NC1CO1,S=C([N-]C1CC1)NC1CO1,66.1
S=C([N]C1CO1)NC1CC1,S=C([N-]C1CO1)NC1CC1,70.5